## Tautomers (computed, isolated molecules, 298.15 K, from a machine-learned potential, ±1.7 kJ/mol)

tautomer A,tautomer B,ΔH (A to B) (kJ/mol),ΔG (A to B) (kJ/mol)
CC(C)(C)C1CCC(CCO)C1=O,CC(C)(C)C1=C(O)C(CCO)CC1,54.4,52.9
CC(C)(C)C1CCC(CCO)C1=O,CC(C)(C)C1CCC(CCO)=C1O,41.0,40.7
CC(C)C1CCC(C#N)C1=O,CC(C)C1CCC(C#N)=C1O,13.8,13.6
CC(C)C1CCC(C#N)C1=O,CC(C)C1=C(O)C(C#N)CC1,35.1,33.0
CC(C)C1CCCC1=O,CC(C)C1CCC=C1O,50.2,50.8
CC(C)C1CCCC1=O,CC(C)C1=C(O)CCC1,45.2,44.5
CC1CCC(O)C1=O,CC1CCC(O)=C1O,41.2,40.3
CC1CCC(O)C1=O,CC1CCC(=O)C1O,-4.3,-3.8
CC1CCC(O)C1=O,CC1=C(O)C(O)CC1,34.2,33.3
CC1CCC(O)C1=O,CC1CC=C(O)C1O,43.1,43.9